Conformers (computed, gas phase, atoms numbered as in the SMILES, hydrogens last, from a machine-learned potential, ±0.1 kcal/mol)

**CC(=O)CN(C)C(=O)CCN**

conformer	shape	energy above the lowest (kcal/mol)
1	C1-C2-C4-N5 -166°; C2-C4-N5-C6 -84°; C4-N5-C7-O8 9°; N5-C7-C9-C10 -174°; C7-C9-C10-N11 66°	0.00
2	C1-C2-C4-N5 166°; C2-C4-N5-C6 85°; C4-N5-C7-O8 -11°; N5-C7-C9-C10 -179°; C7-C9-C10-N11 65°	0.75
3	C1-C2-C4-N5 170°; C2-C4-N5-C6 -79°; C4-N5-C7-O8 -168°; N5-C7-C9-C10 174°; C7-C9-C10-N11 -66°; hydrogen bond N11-H···O8 2.30 Å	1.48
4	C1-C2-C4-N5 35°; C2-C4-N5-C6 79°; C4-N5-C7-O8 2°; N5-C7-C9-C10 174°; C7-C9-C10-N11 -65°	1.99

**CCCCCCCSC**

conformer	shape	energy above the lowest (kcal/mol)
1	C1-C2-C3-C4 180°; C2-C3-C4-C5 -174°; C3-C4-C5-C6 -59°; C4-C5-C6-C7 -56°; C5-C6-C7-S8 -56°	0.00
2	C1-C2-C3-C4 -175°; C2-C3-C4-C5 -65°; C3-C4-C5-C6 -176°; C4-C5-C6-C7 -180°; C5-C6-C7-S8 178°	0.08
3	C1-C2-C3-C4 64°; C2-C3-C4-C5 176°; C3-C4-C5-C6 -179°; C4-C5-C6-C7 180°; C5-C6-C7-S8 -177°	0.08
4	C1-C2-C3-C4 65°; C2-C3-C4-C5 177°; C3-C4-C5-C6 179°; C4-C5-C6-C7 180°; C5-C6-C7-S8 178°	0.08
5	C1-C2-C3-C4 -180°; C2-C3-C4-C5 177°; C3-C4-C5-C6 65°; C4-C5-C6-C7 172°; C5-C6-C7-S8 61°	0.09

**C#CO/N=C(/C#N)c1nscc1Br**

conformer	shape	energy above the lowest (kcal/mol)
1	C2-O3-N4-C5 -176°; N4-C5-C8-N9 -119°	0.00
2	C2-O3-N4-C5 -180°; N4-C5-C8-N9 -68°	0.86